Geometry (calculated, gas phase, Å, at the energy minimum)

c1cc2c(CCC[C@H]3CO[C@H]4NC[C@H]5OCCC[C@@]354)snc2cn1, C18H23N3O2S

47
C18H23N3O2S
C 0.8850 2.5363 1.6225
H 2.7287 1.5163 1.8935
C 0.9037 -0.9738 -1.0032
H 0.5602 -0.3166 -1.8085
H 1.5841 -0.6716 1.0313
H 0.8098 3.9828 -0.9132
C -0.0374 4.0424 -0.2445
H 2.8008 -1.9732 -0.6392
H 3.0064 0.7702 -0.4292
H -2.0291 -2.6563 -1.8294
C -2.3835 -1.2100 0.5779
C -0.1359 -2.1404 -0.9411
N -2.2514 4.9265 0.2122
H 1.3224 -2.6630 1.4361
C -0.0517 3.3635 1.0043
O -1.1891 -1.6519 1.2235
C -2.2830 4.3161 1.3657
C 2.0180 1.1001 -0.1020
C -0.5944 -2.6416 0.4258
H 2.8115 2.8935 0.8112
C -1.1334 4.7853 -0.5756
H 2.7826 -1.0572 -2.1648
O 1.7472 -2.8053 -2.2116
H 0.1629 -4.0357 -2.0826
H 0.3560 -4.1067 1.7308
H -1.5878 0.2039 -0.8354
C 2.1948 2.0394 1.0979
C 0.6161 -3.3597 0.9840
C 1.1309 -0.0953 0.2212
H -1.1705 5.3201 -1.5141
H -1.1808 -1.3732 -2.6915
S 0.2212 2.0618 3.1028
H 0.1771 0.2590 0.6055
C -1.4042 -1.7677 -1.6992
C -1.2038 3.5068 1.8291
H 1.5788 1.6569 -0.9342
H -1.3495 -3.4199 0.2218
H -3.1036 -2.0384 0.5747
H -2.7822 -0.4090 1.1966
C 2.1837 -1.6654 -1.4918
C -2.1540 -0.7296 -0.8548
C 0.6945 -3.3382 -1.4368
H -3.1647 4.4341 1.9838
N 1.1847 -3.9867 -0.2178
H 1.0473 -4.9830 -0.2364
N -1.1930 2.8564 3.0017
H -3.1253 -0.5019 -1.2968

Rotational constants (GHz): 0.414, 0.139, 0.136

c1cc2c(CCC[C@H]3CO[C@@H]4NC[C@H]5OCCC[C@]354)snc2cn1, C18H23N3O2S

47
C18H23N3O2S
H 2.7903 -2.3796 0.1855
H 2.0948 1.8390 -1.2867
H 3.0937 -2.5099 -1.5578
H -0.6506 -3.3599 -1.2176
H -2.3621 0.6165 -0.7694
H 1.8023 -0.1932 0.9749
H -1.9963 1.3116 5.0020
H -1.1108 2.9044 0.4114
C -1.2483 2.5427 1.4211
C 1.6380 1.5056 -0.3519
H 0.7700 -0.8054 -3.8853
H -0.8610 -1.4126 -4.1842
H 1.9333 -0.5972 -2.0315
C -2.0576 -1.2825 0.2063
N 0.6402 1.4544 4.3406
H -0.4229 0.4713 -2.2602
N -2.7752 1.9504 3.2127
N 0.3584 -2.6625 -2.9572
O -1.9938 -0.8615 -2.1660
C 0.1385 -1.2877 -1.0551
H -3.3730 2.6324 1.3464
C -0.5444 -1.1228 0.2999
H -0.0946 -3.4202 -3.4395
C -2.5798 -0.4465 -0.9432
H 3.0365 2.5364 0.9360
C 2.1198 0.0972 -0.0289
H 1.6844 3.5250 0.4155
H -0.3400 -0.1262 0.6958
H 0.5594 1.5009 -0.5176
C 1.6560 -0.9495 -1.0350
H -2.3336 -2.3238 0.0327
C -1.7756 1.6542 3.9985
C 1.2306 2.2165 2.0180
C -0.1440 2.2078 2.2516
H -3.6543 -0.5590 -1.0710
H -0.1165 -1.8379 1.0066
C -2.5015 2.3946 1.9406
H -2.5263 -0.9666 1.1402
C 1.9611 2.5228 0.7486
H 3.2144 0.0979 -0.0118
C -0.4172 1.7614 3.5759
C -0.0692 -1.3440 -3.4401
O 1.3166 -3.3132 -0.8629
S 1.9742 1.6962 3.4444
C -0.5973 -0.6105 -2.2139
C 0.2025 -2.7507 -1.5161
C 2.3308 -2.3164 -0.8022

Rotational constants (GHz): 0.383, 0.166, 0.139

C=CN1CC[C@H](N)[C@H]1N, C6H13N3

22
C6H13N3
N 1.9606 -0.1505 1.0152
H -1.2748 -1.8025 -1.6617
H 0.2924 -3.5405 0.0343
C -0.0182 2.0777 0.2947
H 0.0152 -0.3975 1.6230
N 0.0076 0.7802 -0.1532
H -0.8879 0.5403 -2.0382
C 0.5659 -0.2848 0.6811
C 0.3136 -1.5121 -0.1798
H 2.4853 0.1415 0.2000
H 0.7049 2.2880 1.0739
H 1.0568 -1.4819 -0.9896
H -1.5204 2.9161 -0.9563
C -0.8030 3.0659 -0.1638
C -1.0714 0.2788 -0.9941
H -1.8068 -1.5083 -0.0044
N 0.3785 -2.7208 0.6201
H -2.0263 0.7280 -0.7054
H 1.2872 -2.7691 1.0657
H -0.7048 4.0556 0.2513
C -1.0660 -1.2362 -0.7563
H 2.1118 0.5320 1.7436

Rotational constants (GHz): 2.916, 1.225, 0.911

C=CN1CC[C@H](N)[C@@H]1N, C6H13N3

22
C6H13N3
H -0.3290 0.5563 -2.6411
N -0.5243 0.0106 -0.6610
H 1.6593 1.2059 2.2348
H 2.5155 -0.1645 2.4500
H -0.0636 -1.5347 2.1901
H -0.0827 2.4665 -0.4788
C -0.9092 -0.0708 -1.9745
C -0.1554 -0.6645 1.5429
H -2.1274 -0.7911 -3.5161
H 1.4428 0.5569 -1.0948
N 2.1343 0.4551 1.7488
H -0.9343 -1.9515 -0.0370
C 0.7262 0.6120 -0.2694
H 1.3962 2.4798 0.2162
H -2.5212 -1.4506 -1.8317
H 1.6727 -1.1347 0.5072
C -1.0377 -0.9225 0.3292
H -0.5447 0.1702 2.1259
C -1.9097 -0.8222 -2.4614
C 1.1786 -0.2495 0.9138
H -2.0969 -0.7451 0.5210
N 0.5107 1.9883 0.1861

Rotational constants (GHz): 3.195, 1.159, 0.960

CO[C@@H]1CC[C@@](/C=N/O)(C(C)C)CC1, C11H21NO2

35
C11H21NO2
H -0.5199 3.8043 -1.6444
O -0.1303 -2.8325 2.1134
C -0.3789 -2.7778 3.4988
H 0.5834 -2.2485 -0.2850
C -0.4545 -1.9875 -0.0614
H -0.1623 -3.7638 3.9000
H -1.6026 -1.4682 1.6737
H 4.1955 0.6717 -0.6055
C -0.0848 0.4757 -0.6278
C -0.0706 3.0117 -1.0461
H -1.7662 1.7099 -1.0417
H -1.0628 -2.8637 -0.2863
N 2.3341 0.6441 -0.4871
C -0.8991 -0.8002 -0.9069
H -1.4269 -2.5326 3.7011
H -0.8312 -1.0654 -1.9624
H -0.1898 3.2796 0.0013
C -0.5511 -1.6731 1.4160
C 0.2912 -0.4494 1.7405
H 1.3389 -0.7026 1.5694
C -0.7412 1.5016 -2.9034
H 0.2712 1.5109 -3.3102
H 0.1876 -0.1779 2.7919
H -1.2800 2.3314 -3.3599
H -1.1217 1.0632 1.1427
H -1.9521 -0.5803 -0.7038
H 1.4495 -0.2258 -2.1072
H 0.2556 -2.0462 4.0035
H -1.2285 0.5814 -3.2191
C 1.3130 0.2583 -1.1407
H 0.5570 1.5821 1.1181
O 3.5119 0.3561 -1.2002
C -0.1043 0.7510 0.8830
H 0.9967 2.9870 -1.2694
C -0.7266 1.6757 -1.3851

Rotational constants (GHz): 1.008, 0.423, 0.370

O=CCNC(=O)CC(=O)O, C5H7NO4

17
C5H7NO4
C 1.6647 2.4080 -0.5926
C -2.0008 -0.7684 0.6907
H 2.2468 0.5538 -1.4448
H -1.2890 -1.9958 -0.8529
O 1.4186 -1.7702 -0.2428
N 0.5346 0.3035 -0.2582
C -0.9212 -1.6403 0.1128
C 0.4523 -1.0332 -0.1316
O 0.6194 2.9894 -0.4381
H 2.5329 0.6771 0.2700
H 2.5973 2.9551 -0.8049
H -3.5886 -0.8861 1.6588
H -0.7848 -2.5219 0.7320
H -0.2789 0.8869 -0.1142
O -2.0988 0.4277 0.5752
O -2.9101 -1.5021 1.3525
C 1.8056 0.9166 -0.5120

Rotational constants (GHz): 2.058, 0.819, 0.595